**Computed conformers (isolated molecules, atoms numbered as in the SMILES, hydrogens last, ±0.4 kJ/mol)**

**C=Cc1ccc(C(C)(C)C)cn1**

conformer	shape	energy above the lowest (kJ/mol)
1	C1-C2-C3-C4 -180°; C5-C6-C7-C8 0°	0.0
2	C1-C2-C3-C4 7°; C5-C6-C7-C8 -118°	3.0

**C=Cc1ccc(C(C)(C)C)nc1**

conformer	shape	energy above the lowest (kJ/mol)
1	C1-C2-C3-C4 7°; C5-C6-C7-C8 2°	0.0
2	C1-C2-C3-C4 4°; C5-C6-C7-C8 -176°	3.3

**C=Cc1ccc(C=C)nc1**

conformer	shape	energy above the lowest (kJ/mol)
1	C1-C2-C3-C4 0°; C5-C6-C7-C8 179°	0.0
2	C1-C2-C3-C4 179°; C5-C6-C7-C8 -180°	1.7
3	C1-C2-C3-C4 1°; C5-C6-C7-C8 0°	2.4
4	C1-C2-C3-C4 180°; C5-C6-C7-C8 0°	4.7

**C=Cc1ccc(C=O)nc1**

conformer	shape	energy above the lowest (kJ/mol)
1	C1-C2-C3-C4 1°; C5-C6-C7-O8 0°	0.0
2	C1-C2-C3-C4 3°; C5-C6-C7-O8 -178°	18.5